# Computed reaction enthalpies from bond strengths (isolated molecules, 298.15 K, bond dissociation enthalpies in kJ/mol, from a machine-learned potential, ±2 kJ/mol)

O=NCCCl + Br -> O=NCBr + CCl
Broken: C-C in O=NCCCl 240.8, Br-H in Br 364.7
Formed: C-Br in O=NCBr 154.7, C-H in CCl 414.8
ΔH = 605.5 - 569.5 = 36.0 kJ/mol

O=C(O)CC1NC(=O)NC1=O + C -> CC(=O)CC1NC(=O)NC1=O + O
Broken: C-O in O=C(O)CC1NC(=O)NC1=O 463.6, C-H in C 438.0
Formed: C-C in CC(=O)CC1NC(=O)NC1=O 363.6, O-H in O 496.4
ΔH = 901.6 - 860.0 = 41.6 kJ/mol